# Conformers, computed (gas phase, atoms numbered as in the SMILES, hydrogens last, ±0.1 kcal/mol)

## C=C/C=C(/C(=O)C#CC)P(C)C

conformer: shape | energy above the lowest (kcal/mol)
1: C1-C2-C3-C4 180°; C3-C4-C5-O6 180°; C3-C4-P10-C11 -128° | 0.00
2: C1-C2-C3-C4 -176°; C3-C4-C5-O6 152°; C3-C4-P10-C11 168° | 2.76
3: C1-C2-C3-C4 -176°; C3-C4-C5-O6 32°; C3-C4-P10-C11 -145° | 3.23

## C=C/C=C(\C(=O)C#CC)P(C)C

1: C1-C2-C3-C4 179°; C3-C4-C5-O6 -131°; C3-C4-P10-C11 108° | 0.00
2: C1-C2-C3-C4 179°; C3-C4-C5-O6 -128°; C3-C4-P10-C11 111° | 0.00
3: C1-C2-C3-C4 -179°; C3-C4-C5-O6 123°; C3-C4-P10-C11 145° | 0.01
4: C1-C2-C3-C4 -178°; C3-C4-C5-O6 -61°; C3-C4-P10-C11 147° | 0.79
5: C1-C2-C3-C4 -178°; C3-C4-C5-O6 -80°; C3-C4-P10-C11 141° | 0.86

## C=C/C=C(/C(=O)C#CC)[S@@](C)=O

1: C1-C2-C3-C4 178°; C3-C4-C5-O6 178°; C3-C4-S10-C11 -110° | 0.00
2: C1-C2-C3-C4 178°; C3-C4-C5-O6 178°; C3-C4-S10-C11 -110° | 0.00
3: C1-C2-C3-C4 178°; C3-C4-C5-O6 179°; C3-C4-S10-C11 -111° | 0.00
4: C1-C2-C3-C4 177°; C3-C4-C5-O6 7°; C3-C4-S10-C11 -105° | 2.56
5: C1-C2-C3-C4 -177°; C3-C4-C5-O6 -164°; C3-C4-S10-C11 119° | 3.82